Reaction enthalpies from bond strengths (calculated, isolated molecules, 298.15 K, bond dissociation enthalpies in kJ/mol, ±3 kJ/mol)

COc1c[nH]c2cc(OC(C)=O)ccc12 + [H][H] (hydrogen) -> C (methane) + COc1c[nH]c2cc(OC=O)ccc12
Broken: C-C in COc1c[nH]c2cc(OC(C)=O)ccc12 387.2, H-H in [H][H] (hydrogen) 435.4
Formed: C-H in C (methane) 438.0, C-H in COc1c[nH]c2cc(OC=O)ccc12 406.8
ΔH = 822.6 - 844.8 = -22.2 kJ/mol